Calculated tautomers (gas phase, 298.15 K, machine-learned potential, ±3 kJ/mol)

| tautomer A | tautomer B | ΔH (A to B) (kJ/mol) | ΔG (A to B) (kJ/mol) | B at equilibrium (%) |
| --- | --- | --- | --- | --- |
| CS(=O)(=O)c1cccc(C=CCC=O)c1 | CS(=O)(=O)c1cccc(C=CC=CO)c1 | 10.8 | 12.5 | <1 |
| CS(=O)(=O)c1cccc(C=CC[N+](=O)[O-])c1 | CS(=O)(=O)c1cccc(C=CC=[N+]([O-])O)c1 | 20.7 | 21.5 | <1 |
| CSCC=Cc1cccc(NC(C)=O)c1 | CSCC=Cc1cccc(N=C(C)O)c1 | 49.1 | 50.1 | <1 |
| CSCC=Cc1cccc(NC(C)=O)c1 | C=C(O)Nc1cccc(C=CCSC)c1 | 101.6 | 104.1 | <1 |
| CSc1cccc(C=CCC(=O)O)c1 | CSc1cccc(C=CC=C(O)O)c1 | 85.9 | 83.6 | <1 |
| CSc1cccc(C=CCC=O)c1 | CSc1cccc(C=CC=CO)c1 | 13.6 | 14.8 | <1 |
| CSc1cccc(C=CC[N+](=O)[O-])c1 | CSc1cccc(C=CC=[N+]([O-])O)c1 | 21.1 | 21.8 | <1 |